## Reaction thermochemistry (computed, isolated molecules, 298.15 K, from a machine-learned potential, ±3 kJ/mol)

{"reaction": "N#Cc1cc(=O)[nH]c(=O)[nH]1 + nitric acid (O[N+](=O)[O-]) -> N#Cc1[nH]c(=O)[nH]c(=O)c1[N+](=O)[O-] + water (O)", "delta_h_kj_per_mol": -61}
{"reaction": "C#CCCCC(Cl)S(C)=O + hydrogen ([H][H]) -> C=CCCCC(Cl)S(C)=O", "delta_h_kj_per_mol": -167}
{"reaction": "[N-]=[N+]=Nc1ncccc1C(N)=O + water (O) -> ammonia (N) + [N-]=[N+]=Nc1ncccc1C(=O)O", "delta_h_kj_per_mol": 18}
{"reaction": "COC(=O)CC#CCS(C)(=O)=O + methane (C) -> C#CCS(C)(=O)=O + CCC(=O)OC", "delta_h_kj_per_mol": 25}
{"reaction": "CC(=O)CC(N)O + hydroxylamine (NO) -> CC(CC(N)O)=NO + water (O)", "delta_h_kj_per_mol": -42}
{"reaction": "CC(C)CC(C)(C)Br + ammonia (N) -> CC(C)CC(C)(C)N + hydrogen bromide (Br)", "delta_h_kj_per_mol": 21}
{"reaction": "C=CC=COCc1ccc(N)cc1 + hydrogen chloride (Cl) -> C=CC(Cl)COCc1ccc(N)cc1", "delta_h_kj_per_mol": -28}
{"reaction": "Nc1ccnc(F)c1 + nitric acid (O[N+](=O)[O-]) -> Nc1cc(F)ncc1[N+](=O)[O-] + water (O)", "delta_h_kj_per_mol": -126}